Relaxed molecules, computed positions (Å). Atoms in no particular order

atom x y z
C1 -0.39 -0.75 0.36
H2 3.23 -1.35 -0.60
H3 -0.75 1.83 -3.30
H4 3.00 0.09 1.84
P5 1.31 -1.32 0.84
O6 -0.40 0.52 -0.33
O7 -0.60 -0.53 -2.32
H8 -1.70 2.27 -1.86
H9 1.78 -1.82 -1.49
H10 -0.81 -1.49 -0.32
H11 -1.24 -1.47 2.20
C12 -0.75 1.87 -2.21
C13 -2.73 -0.34 1.21
C14 1.92 0.19 1.70
C15 -0.58 0.48 -1.67
O16 -3.17 -0.36 0.09
H17 -3.40 -0.15 2.07
C18 -1.28 -0.58 1.57
H19 1.47 0.28 2.69
H20 -0.95 0.25 2.19
H21 1.72 1.09 1.12
H22 2.09 -0.10 -1.15
H23 0.05 2.51 -1.86
C24 2.18 -1.12 -0.76

Bonds of each atom but hydrogen, with their lengths:
C1: P5 1.86, O6 1.45, H10 1.09, C18 1.51
P5: C1 1.86, C14 1.84, C24 1.83
O6: C1 1.45, C15 1.35
O7: C15 1.20
C12: H3 1.09, H8 1.09, C15 1.50, H23 1.08
C13: O16 1.20, H17 1.11, C18 1.51
C14: H4 1.09, P5 1.84, H19 1.09, H21 1.09
C15: O6 1.35, O7 1.20, C12 1.50
O16: C13 1.20
C18: C1 1.51, H11 1.09, C13 1.51, H20 1.09
C24: H2 1.09, P5 1.83, H9 1.09, H22 1.10

Double bonds: O7=C15, C13=O16

C1 [C@H]: H10, C18, P5 anticlockwise seen from O6

SMILES: CC(=O)O[C@H](CC=O)P(C)C

Atoms in the order of the SMILES: C12, C15, O7, O6, C1, C18, C13, O16, P5, C24, C14

---

atom x y z
H1 0.69 -1.78 -0.56
O2 0.90 1.17 1.87
H3 -2.07 0.49 0.14
H4 1.88 0.40 -1.18
C5 -0.12 -1.23 -0.07
C6 -0.20 0.19 -0.62
H7 -0.49 0.12 -1.67
O8 -2.42 -1.58 -0.66
N9 -1.18 0.97 0.16
H10 1.05 1.92 -0.87
C11 -1.38 -2.03 -0.23
H12 -1.33 1.86 -0.29
C13 1.16 0.89 -0.53
H14 0.14 -1.22 1.00
O15 2.93 0.77 1.07
H16 -0.01 1.21 1.49
C17 1.76 0.93 0.87
H18 -1.31 -3.08 0.09

Bonds of each atom but hydrogen, with their lengths:
O2: H16 0.99, C17 1.34
C5: H1 1.09, C6 1.52, C11 1.50, H14 1.10
C6: C5 1.52, H7 1.09, N9 1.48, C13 1.53
O8: C11 1.21
N9: H3 1.01, C6 1.48, H12 1.01
C11: C5 1.50, O8 1.21, H18 1.10
C13: H4 1.09, C6 1.53, H10 1.09, C17 1.52
O15: C17 1.20
C17: O2 1.34, C13 1.52, O15 1.20

Double bonds: O8=C11, O15=C17

C6 [C@H]: H7, C5, C13 anticlockwise seen from N9

SMILES: N[C@H](CC=O)CC(=O)O

Atoms in the order of the SMILES: N9, C6, C5, C11, O8, C13, C17, O15, O2

---

atom x y z
H1 -0.54 2.93 -1.88
C2 -1.08 1.76 0.56
H3 2.30 -0.02 0.79
C4 -0.01 -0.98 0.67
H5 -0.98 -1.35 0.32
H6 0.73 1.82 -2.38
H7 -1.69 2.62 0.28
C8 0.20 2.23 -1.51
C9 0.58 0.06 -0.30
H10 2.26 1.22 -0.29
H11 -0.11 -0.51 1.65
S12 1.05 -2.43 0.86
H13 0.61 -4.06 2.49
H14 0.03 -2.46 3.02
N15 1.36 -1.15 -2.52
H16 0.91 2.80 -0.90
C17 -0.49 1.14 -0.70
H18 -1.73 1.06 1.09
C19 0.08 -3.16 2.19
H20 -2.14 -0.26 -1.02
H21 -0.30 2.09 1.24
H22 -2.32 1.31 -1.79
H23 -0.91 -3.42 1.82
N24 1.71 0.69 0.37
H25 -1.22 0.12 -2.48
C26 1.01 -0.64 -1.54
C27 -1.60 0.53 -1.55
O28 2.32 -1.96 1.48

Bonds of each atom but hydrogen, with their lengths:
C2: H7 1.09, C17 1.52, H18 1.09, H21 1.09
C4: H5 1.10, C9 1.54, H11 1.09, S12 1.81
C8: H1 1.08, H6 1.10, H16 1.10, C17 1.52
C9: C4 1.54, C17 1.57, N24 1.46, C26 1.49
S12: C4 1.81, C19 1.80, O28 1.49
N15: C26 1.16
C17: C2 1.52, C8 1.52, C9 1.57, C27 1.53
C19: S12 1.80, H13 1.09, H14 1.09, H23 1.09
N24: H3 1.01, C9 1.46, H10 1.01
C26: C9 1.49, N15 1.16
C27: C17 1.53, H20 1.09, H22 1.09, H25 1.09
O28: S12 1.49

Double bond: S12=O28
Triple bond: N15#C26

SMILES: C[S@](=O)C[C@@](N)(C#N)C(C)(C)C

Atoms in the order of the SMILES: C19, S12, O28, C4, C9, N24, C26, N15, C17, C2, C8, C27

---

atom x y z
H1 1.08 1.15 -1.21
H2 1.85 -3.02 0.60
O3 -2.40 -0.45 -0.84
H4 -2.92 -1.24 -1.04
C5 -2.32 1.70 1.48
C6 -2.43 2.95 1.03
O7 -2.47 -1.40 1.19
C8 2.96 -0.58 -1.61
C9 0.54 0.59 -0.46
O10 -0.54 1.30 -0.04
C11 0.93 -0.62 -0.05
H12 2.37 -0.37 -2.51
H13 -1.79 3.32 0.24
H14 -3.16 3.62 1.45
H15 0.37 -1.17 0.69
H16 3.81 -1.19 -1.89
H17 -2.96 1.33 2.27
H18 3.32 0.37 -1.23
H19 -0.71 0.34 1.78
C20 2.45 -2.51 -0.14
C21 -1.33 0.70 0.95
C22 2.12 -1.29 -0.58
C23 -2.11 -0.51 0.46
H24 3.33 -3.02 -0.52

Bonds of each atom but hydrogen, with their lengths:
O3: H4 0.97, C23 1.33
C5: C6 1.33, H17 1.08, C21 1.50
C6: C5 1.33, H13 1.08, H14 1.08
O7: C23 1.21
C8: H12 1.10, H16 1.08, H18 1.08, C22 1.51
C9: H1 1.08, O10 1.36, C11 1.34
O10: C9 1.36, C21 1.40
C11: C9 1.34, H15 1.08, C22 1.46
C20: H2 1.08, C22 1.34, H24 1.09
C21: C5 1.50, O10 1.40, H19 1.10, C23 1.52
C22: C8 1.51, C11 1.46, C20 1.34
C23: O3 1.33, O7 1.21, C21 1.52

Double bonds: C5=C6, O7=C23, C9=C11, C20=C22

C21 [C@H]: H19, O10, C23 anticlockwise seen from C5
C9=C11 E: O10 and C22 on opposite sides

SMILES: C=C[C@H](O/C=C/C(=C)C)C(=O)O

Atoms in the order of the SMILES: C6, C5, C21, O10, C9, C11, C22, C20, C8, C23, O7, O3